Reaction enthalpies from bond strengths, computed (isolated molecules, 298.15 K, bond dissociation enthalpies in kJ/mol, machine-learned potential, ±1.9 kJ/mol)

CCCN=O + hydrogen fluoride, F -> O=NCCCF + hydrogen, [H][H]
Broken: C-H in CCCN=O 425, F-H in hydrogen fluoride, F 570
Formed: C-F in O=NCCCF 473, H-H in hydrogen, [H][H] 435
ΔH = 995 - 908 = 87 kJ/mol

CC(=O)CCC(N)C#N + hydrogen chloride, Cl -> CC(=O)CCC(Cl)C#N + ammonia, N
Broken: C-N in CC(=O)CCC(N)C#N 328, Cl-H in hydrogen chloride, Cl 431
Formed: C-Cl in CC(=O)CCC(Cl)C#N 304, N-H in ammonia, N 449
ΔH = 759 - 753 = 6 kJ/mol